## Enthalpies of isomers of C10H17NO3 (computed, isolated molecules, 298.15 K, machine-learned potential, ±3 kJ/mol)

isomer	relative enthalpy (kJ/mol)
CC(=O)N[C@@H]1CC[C@@H](CC(=O)O)CC1	0.0
CC(=O)N[C@@H]1CC[C@@H](OC(C)=O)CC1	24.7